# Calculated bond lengths and angles of O=C(Nc1cnn[nH]1)[C@H]1CC[C@@H]2CCNC[C@H]2C1 (gas phase, atoms numbered as in the SMILES, hydrogens last)

| bond | length (Å) |
| --- | --- |
| O1=C2 | 1.220 |
| C2-N3 | 1.369 |
| N3-C4 | 1.388 |
| C4:C5 | 1.373 |
| C5:N6 | 1.361 |
| N6:N7 | 1.300 |
| N7:N8 | 1.346 |
| C2-C9 | 1.510 |
| C9-C10 | 1.532 |
| C10-C11 | 1.524 |
| C11-C12 | 1.523 |
| C12-C13 | 1.524 |
| C13-C14 | 1.520 |
| C14-N15 | 1.458 |
| N15-C16 | 1.457 |
| C16-C17 | 1.521 |
| C17-C18 | 1.522 |
| N8:C4 | 1.345 |
| C18-C9 | 1.531 |
| C17-C12 | 1.529 |

| angle | value (degrees) |
| --- | --- |
| O1-C2-N3 | 121.8 |
| O1-C2-C9 | 122.6 |
| N3-C2-C9 | 115.6 |
| C2-N3-C4 | 124.5 |
| N3-C4-C5 | 131.5 |
| N3-C4-N8 | 123.9 |
| C5-C4-N8 | 104.6 |
| C4-C5-N6 | 107.9 |
| C5-N6-N7 | 109.4 |
| N6-N7-N8 | 107.2 |
| N7-N8-C4 | 110.8 |
| C2-C9-C10 | 109.7 |
| C2-C9-C18 | 109.5 |
| C10-C9-C18 | 110.7 |